Electron affinities of radicals, calculated (gas phase, 298.15 K, machine-learned potential, ±1.9 kJ/mol)

radical               anion                  electron affinity (kJ/mol)
O=C([CH]O)CC(F)F      O=C([CH-]O)CC(F)F      178.3
C=CC1[CH]C(=O)N(S)C1  C=CC1[CH-]C(=O)N(S)C1  193.3
C=CC1CC(=O)N([S])C1   C=CC1CC(=O)N([S-])C1   204.6
O=S(=O)([CH]S)NCO     O=S(=O)([CH-]S)NCO     224.4
C[N]C(=O)NCOC         C[N-]C(=O)NCOC         246.0
CNC(=O)[N]COC         CNC(=O)[N-]COC         250.0
[O]CC(=O)CC(F)F       O=C(C[O-])CC(F)F       267.1
O=C([CH]C(F)F)CO      O=C([CH-]C(F)F)CO      287.7
O=S(=O)(C[S])NCO      O=S(=O)(C[S-])NCO      300.7
O=S(=O)(CS)[N]CO      O=S(=O)(CS)[N-]CO      343.2